Conformers of CP(C)[C@@H]1C[C@@H](C(=O)O)O1, calculated (isolated molecules, atoms numbered as in the SMILES, hydrogens last, ±0.4 kJ/mol)

conformer,shape,energy above the lowest (kJ/mol)
1,C1-P2-C4-C5 60°; C5-C6-C7-O8 -74°; C6-C7-O9-H21 1°; hydrogen bond O9-H···O10 1.93 Å,0.0
2,C1-P2-C4-C5 -83°; C5-C6-C7-O8 -76°; C6-C7-O9-H21 1°; hydrogen bond O9-H···O10 1.94 Å,6.1
3,C1-P2-C4-C5 60°; C5-C6-C7-O8 85°; C6-C7-O9-H21 176°,7.3
4,C1-P2-C4-C5 40°; C5-C6-C7-O8 -74°; C6-C7-O9-H21 1°; hydrogen bond O9-H···O10 1.93 Å,8.4
5,C1-P2-C4-C5 174°; C5-C6-C7-O8 -102°; C6-C7-O9-H21 -177°,14.8